Electron affinities of radicals, calculated (isolated molecules, 298.15 K, from a machine-learned potential, ±0.4 kcal/mol)

radical         anion            electron affinity (kcal/mol)
CC(C)(Cl)CC[O]  CC(C)(Cl)CC[O-]  51.9